**Bond strengths (computed, gas phase, 298.15 K, ±0.5 kcal/mol)**

OCC1Cc2nc(Cl)oc21

bond: radicals formed | bond dissociation enthalpy (kcal/mol)
C-C: [CH2]O + Clc1nc2c(o1)[CH]C2 | 79.5
C-H: OC[C]1Cc2nc(Cl)oc21 + hydrogen atom, [H] | 91.9
C-H: O[CH]C1Cc2nc(Cl)oc21 + hydrogen atom, [H] | 93.6
C-O: hydroxyl radical, [OH] + [CH2]C1Cc2nc(Cl)oc21 | 94.0
C-H: OCC1[CH]c2nc(Cl)oc21 + hydrogen atom, [H] | 96.1
C-Cl: OCC1Cc2n[c]oc21 + chlorine atom, [Cl] | 98.6
O-H: [O]CC1Cc2nc(Cl)oc21 + hydrogen atom, [H] | 106.0

CC(=O)CC=NCCN

C-C: acetyl radical, C[C]=O + [CH2]C=NCCN | 71.5
C-C: [CH2]N=CCC(C)=O + [CH2]N | 71.5
C-N: CC(=O)CC=[N] + [CH2]CN | 76.8
C-C: [CH2]C(C)=O + [CH]=NCCN | 84.0
C-C: methyl radical, [CH3] + NCCN=CC[C]=O | 84.0
C-H: CC(=O)[CH]C=NCCN + hydrogen atom, [H] | 85.6
C-H: CC(=O)CC=N[CH]CN + hydrogen atom, [H] | 87.0
C-N: [CH2]CN=CCC(C)=O + amino radical, [NH2] | 87.0
C-H: CC(=O)CC=NC[CH]N + hydrogen atom, [H] | 92.1
C-H: [CH2]C(=O)CC=NCCN + hydrogen atom, [H] | 95.9
C-H: CC(=O)C[C]=NCCN + hydrogen atom, [H] | 96.6
N-H: CC(=O)CC=NCC[NH] + hydrogen atom, [H] | 99.8

O=C(Nc1ccccc1)c1ccncn1

C-N: O=[C]c1ccncn1 + [NH]c1ccccc1 | 92.1
C-C: O=[C]Nc1ccccc1 + [c]1ccncn1 | 99.6
N-H: O=C([N]c1ccccc1)c1ccncn1 + hydrogen atom, [H] | 102.3
C-H: O=C(Nc1ccccc1)c1c[c]ncn1 + hydrogen atom, [H] | 107.5
C-H: O=C(Nc1ccccc1)c1ccn[c]n1 + hydrogen atom, [H] | 109.4
C-H: O=C(Nc1c[c]ccc1)c1ccncn1 + hydrogen atom, [H] | 112.7
C-H: O=C(Nc1[c]cccc1)c1ccncn1 + hydrogen atom, [H] | 113.4
C-H: O=C(Nc1cc[c]cc1)c1ccncn1 + hydrogen atom, [H] | 113.5
C-N: [NH]C(=O)c1ccncn1 + phenyl radical, [c]1ccccc1 | 116.1
C-H: O=C(Nc1ccccc1)c1[c]cncn1 + hydrogen atom, [H] | 116.7